Enthalpies of homolysis (computed, isolated molecules, 298.15 K, some bonds left out, ±1.9 kJ/mol)

NCc1cc(N)on1

bond,radicals formed,enthalpy of homolysis (kJ/mol)
C-N,[NH2] (amino radical) + [CH2]c1cc(N)on1,320
C-C,[CH2]N + Nc1c[c]no1,420
C-N,NCc1c[c]on1 + [NH2] (amino radical),469
N-H,[NH]Cc1cc(N)on1 + [H] (hydrogen atom),421
C-H,N[CH]c1cc(N)on1 + [H] (hydrogen atom),339
C-H,NCc1[c]c(N)on1 + [H] (hydrogen atom),508
N-H,[NH]c1cc(CN)no1 + [H] (hydrogen atom),363

COC(=O)CNCO

bond,radicals formed,enthalpy of homolysis (kJ/mol)
C-O,C[O] (methoxy radical) + O=[C]CNCO,413
C-C,CO[C]=O + [CH2]NCO,356
C-N,[CH2]C(=O)OC + [NH]CO,331
C-N,COC(=O)C[NH] + [CH2]O,352
C-O,[CH2]NCC(=O)OC + [OH] (hydroxyl radical),381
C-H,[CH2]OC(=O)CNCO + [H] (hydrogen atom),413
C-H,COC(=O)[CH]NCO + [H] (hydrogen atom),337
N-H,COC(=O)C[N]CO + [H] (hydrogen atom),412
C-H,COC(=O)CN[CH]O + [H] (hydrogen atom),389
O-H,COC(=O)CNC[O] + [H] (hydrogen atom),439